Bond lengths and angles of C[C@@H](c1csc(/N=N/c2ccncc2)n1)c1ncnn1[Si](C)(C)C, computed (gas phase, atoms numbered as in the SMILES, hydrogens last):

| bond | length (Å) |
| --- | --- |
| C1-C2 | 1.523 |
| C2-C3 | 1.507 |
| C3:C4 | 1.372 |
| C4:S5 | 1.703 |
| S5:C6 | 1.719 |
| C6-N7 | 1.403 |
| N7=N8 | 1.254 |
| N8-C9 | 1.423 |
| C9:C10 | 1.393 |
| C10:C11 | 1.386 |
| C11:N12 | 1.340 |
| N12:C13 | 1.333 |
| C13:C14 | 1.391 |
| C6:N15 | 1.304 |
| C2-C16 | 1.501 |
| C16:N17 | 1.321 |
| N17:C18 | 1.358 |
| C18:N19 | 1.315 |
| N19:N20 | 1.376 |
| N20-Si21 | 1.796 |
| Si21-C22 | 1.855 |
| Si21-C23 | 1.850 |
| Si21-C24 | 1.858 |
| N15:C3 | 1.367 |
| N20:C16 | 1.353 |
| C14:C9 | 1.388 |
| C1-H25 | 1.088 |
| C1-H26 | 1.089 |
| C1-H27 | 1.088 |
| C2-H28 | 1.089 |
| C4-H29 | 1.076 |
| C10-H30 | 1.079 |
| C11-H31 | 1.082 |
| C13-H32 | 1.082 |
| C14-H33 | 1.080 |
| C18-H34 | 1.076 |
| C22-H35 | 1.091 |
| C22-H36 | 1.091 |
| C22-H37 | 1.089 |
| C23-H38 | 1.090 |
| C23-H39 | 1.092 |
| C23-H40 | 1.091 |
| C24-H41 | 1.093 |
| C24-H42 | 1.089 |
| C24-H43 | 1.090 |

| angle | value (degrees) |
| --- | --- |
| C1-C2-C3 | 112.7 |
| C1-C2-C16 | 110.7 |
| C3-C2-C16 | 108.5 |
| C2-C3-C4 | 126.5 |
| C2-C3-N15 | 118.4 |
| C4-C3-N15 | 115.1 |
| C3-C4-S5 | 110.3 |
| C4-S5-C6 | 89.0 |
| S5-C6-N7 | 115.9 |
| S5-C6-N15 | 115.5 |
| N7-C6-N15 | 128.6 |
| C6-N7-N8 | 113.6 |
| N7-N8-C9 | 113.3 |
| N8-C9-C10 | 125.0 |